Distorted molecules, computed positions (Å), displacements from the relaxed shape (Å), forces (eV/Å, ±0.009) and work on the way back, half of force times distance (eV). Atoms in the order of the SMILES, hydrogens last

## C#CN1C[C@H]1[N+](=O)[O-]

atom	x (Å)	y (Å)	z (Å)	dx (Å)	dy (Å)	dz (Å)	Fx (eV/Å)	Fy (eV/Å)	Fz (eV/Å)	work (eV)
C1	-0.221	-1.579	-2.529	-0.155	-0.115	-0.111	-6.675	12.646	18.307	1.226
C2	-0.398	-0.773	-1.311	-0.062	0.080	0.106	4.834	-12.811	-21.568	1.805
N3	-0.701	-0.229	-0.338	-0.013	-0.048	-0.051	-2.812	7.102	12.851	0.480
C4	-0.300	1.364	-0.029	-0.060	0.149	0.135	22.124	-23.067	-16.706	3.510
C5	0.400	0.015	0.589	-0.002	-0.122	-0.023	-2.779	5.274	-1.254	0.305
N6	0.135	0.053	1.968	0.063	0.054	-0.077	-4.135	-1.550	1.668	0.236
O7	-1.060	0.428	2.305	-0.034	0.060	-0.109	3.526	-0.658	-0.189	0.069
O8	0.977	-0.501	2.651	0.022	-0.035	-0.098	-0.088	0.650	0.861	0.055
H9	0.134	-2.062	-3.186	-0.018	-0.046	0.111	4.987	-6.245	-8.734	0.386
H10	-0.777	1.860	0.305	0.174	0.011	-0.038	-19.402	18.941	13.895	1.848
H11	0.248	1.566	-1.007	-0.080	-0.063	-0.024	-0.871	0.456	1.705	0.000
H12	1.412	-0.154	0.413	0.014	0.063	0.010	1.290	-0.739	-0.835	0.018

Sum of the work: 9.938 eV. Energy above the relaxed shape: 9.074 eV

## CC(=O)CC/C=C/c1ccncc1

atom	x (Å)	y (Å)	z (Å)	dx (Å)	dy (Å)	dz (Å)	Fx (eV/Å)	Fy (eV/Å)	Fz (eV/Å)	work (eV)
C1	-2.913	-3.147	-0.836	-0.053	-0.070	-0.012	-1.401	6.243	1.852	0.192
C2	-1.997	-2.437	0.291	-0.060	0.070	0.070	10.725	-16.883	-26.773	1.850
O3	-2.315	-1.945	1.108	0.043	-0.009	-0.095	-10.401	15.532	25.382	1.499
C4	-0.473	-2.694	-0.069	-0.020	-0.010	-0.044	-0.560	1.494	3.005	0.068
C5	0.404	-1.865	0.935	-0.022	0.018	0.005	0.982	-0.092	-1.705	0.016
C6	0.249	-0.357	0.721	-0.047	0.051	0.004	4.115	-4.144	-0.214	0.203
C7	1.306	0.331	0.354	0.009	-0.037	0.064	0.028	2.541	-1.266	0.087
C8	1.194	1.796	0.026	-0.034	-0.017	-0.026	6.102	-3.086	-0.426	0.072
C9	0.148	2.456	0.266	0.063	-0.130	-0.009	-7.311	8.463	0.127	0.781
C10	0.027	4.010	-0.048	-0.096	0.064	-0.062	7.389	-4.575	-0.608	0.482
N11	1.224	4.598	-0.464	0.024	0.003	-0.017	-2.524	-0.208	0.034	0.031
C12	2.376	3.851	-0.737	0.086	-0.005	-0.081	-4.905	-1.576	2.382	0.303
C13	2.358	2.508	-0.434	0.006	0.021	-0.007	1.160	-0.749	-0.925	0.001
H14	-2.814	-2.513	-1.744	-0.010	-0.056	-0.025	-0.208	-0.147	0.550	0.002
H15	-2.604	-4.037	-1.117	-0.053	0.046	-0.009	1.155	-4.469	-0.757	0.130
H16	-3.923	-3.006	-0.410	-0.043	0.078	0.045	0.239	-0.753	-0.663	0.049
H17	-0.302	-2.450	-1.072	-0.062	-0.023	-0.006	0.405	0.445	-1.488	0.013
H18	-0.258	-3.721	0.092	-0.012	0.033	0.023	0.002	-1.086	-0.029	0.018
H19	1.485	-2.188	0.719	0.018	-0.007	-0.075	-1.415	0.707	0.620	0.038
H20	0.157	-2.087	1.966	0.019	0.041	0.014	-0.118	-0.381	0.112	0.008
H21	-0.631	0.052	0.892	0.049	0.035	-0.030	-3.914	1.833	0.715	0.075
H22	2.263	-0.073	0.105	0.000	0.014	0.008	0.382	-0.620	0.191	0.004
H23	-0.809	2.146	0.633	0.018	0.003	-0.018	-0.076	-0.932	0.236	0.004
H24	-0.824	4.571	0.134	-0.067	0.017	-0.049	-1.302	1.029	0.257	-0.046
H25	3.155	4.406	-1.091	-0.004	0.023	-0.064	2.047	1.065	-0.818	-0.034
H26	3.272	1.916	-0.636	0.001	-0.033	-0.018	-0.595	0.349	0.208	0.008

Sum of the work: 5.855 eV. Energy above the relaxed shape: 5.199 eV

## CC(C)(C)[C@H]1CC[C@H](B(O)O)C1=O

atom	x (Å)	y (Å)	z (Å)	dx (Å)	dy (Å)	dz (Å)	Fx (eV/Å)	Fy (eV/Å)	Fz (eV/Å)	work (eV)
C1	-1.542	-0.509	1.671	0.102	-0.028	0.002	-3.809	1.939	3.613	0.218
C2	-0.776	-1.355	0.800	0.044	0.020	0.058	0.898	-2.813	-2.612	0.084
C3	-1.722	-2.355	-0.076	0.038	-0.054	-0.046	0.289	1.021	2.409	0.077
C4	0.207	-2.311	1.647	0.077	-0.078	0.070	1.151	4.772	-1.845	0.206
C5	-0.066	-0.464	-0.258	-0.050	0.067	0.010	2.971	-3.619	0.081	0.195
C6	-0.872	0.228	-1.395	-0.070	0.066	-0.007	4.447	-5.111	-1.695	0.318
C7	0.230	1.127	-1.875	0.090	-0.136	0.012	-10.161	7.898	2.157	0.981
C8	0.654	1.834	-0.676	-0.130	0.037	-0.070	6.929	-1.497	2.240	0.556
B9	2.109	2.581	-0.719	-0.058	0.016	-0.025	2.209	1.666	-1.416	0.033
O10	3.126	2.546	0.310	0.077	-0.010	-0.025	-3.953	-2.192	-0.454	0.136
O11	2.465	3.412	-1.905	0.013	0.157	-0.072	-9.942	-5.347	1.049	0.522
C12	0.833	0.617	0.422	0.020	0.013	0.097	-5.660	0.796	-9.546	0.514
O13	1.429	0.587	1.378	0.005	0.015	0.002	4.293	-0.140	6.778	-0.016
H14	-2.411	0.024	1.200	-0.083	-0.135	0.091	1.192	0.224	-0.328	0.080
H15	-0.991	0.222	2.374	0.009	0.073	0.091	-0.545	-1.128	-1.418	0.108
H16	-2.245	-1.062	2.381	0.000	0.036	0.044	1.349	-0.074	-0.446	0.011
H17	-1.196	-2.994	-0.748	0.010	-0.078	-0.007	0.740	-0.066	-0.598	-0.008
H18	-2.487	-1.800	-0.587	0.029	-0.059	-0.007	-0.248	0.264	-0.360	0.010
H19	-2.225	-3.032	0.615	0.050	-0.064	-0.048	-0.124	0.038	0.161	0.008
H20	0.743	-2.829	0.882	0.036	0.073	-0.054	0.362	-1.001	0.019	0.031
H21	0.955	-1.608	2.181	0.130	0.008	0.039	-1.268	-1.430	-0.515	0.098
H22	-0.415	-2.839	2.279	0.026	0.008	0.004	-0.772	-1.442	1.329	0.013
H23	0.774	-1.239	-0.831	0.052	-0.045	-0.089	-1.948	2.092	1.464	0.163
H24	-1.704	0.482	-0.911	0.004	-0.133	0.068	-3.486	2.320	1.014	0.127
H25	-1.067	-0.534	-2.234	0.034	-0.008	-0.060	-0.205	0.990	1.452	0.051
H26	-0.448	2.008	-2.511	-0.076	-0.028	-0.056	1.990	-2.059	1.140	0.079
H27	0.746	0.750	-2.569	-0.159	-0.084	-0.032	4.976	-2.970	-4.487	0.199
H28	0.185	2.537	-0.080	0.100	0.042	0.042	-2.466	1.470	0.288	0.086
H29	2.691	1.836	0.950	-0.037	-0.139	-0.091	1.549	1.975	-1.227	0.110
H30	3.239	3.677	-1.725	-0.066	-0.013	0.048	9.247	3.424	1.753	0.285

Sum of the work: 5.277 eV. Energy above the relaxed shape: 5.520 eV

## CC#C[C@H](C=O)/C=C/SC

atom	x (Å)	y (Å)	z (Å)	dx (Å)	dy (Å)	dz (Å)	Fx (eV/Å)	Fy (eV/Å)	Fz (eV/Å)	work (eV)
C1	-3.264	-1.020	0.004	0.000	0.000	0.000	-2.319	1.353	-1.996	0.000
C2	-2.184	-0.060	0.220	0.000	0.000	0.000	-0.284	-0.054	-0.149	0.000
C3	-1.294	0.729	0.423	0.000	0.000	0.000	0.021	0.024	0.002	0.000
C4	-0.233	1.714	0.609	0.000	0.000	0.000	0.029	0.002	0.017	0.000
C5	-0.395	2.829	-0.422	0.000	0.000	0.000	-0.010	-0.031	-0.027	0.000
O6	-0.312	3.999	-0.157	0.000	0.000	0.000	0.002	0.025	0.016	0.000
C7	1.159	1.153	0.426	0.000	0.000	0.000	-0.026	0.034	0.009	0.000
C8	1.414	-0.053	-0.084	0.000	0.000	0.000	0.002	-0.035	-0.008	0.000
S9	3.026	-0.611	-0.452	0.000	0.000	0.000	0.006	-0.014	-0.001	0.000
C10	2.780	-2.386	-0.248	0.000	0.000	0.000	-0.010	0.022	-0.002	0.000
H11	-4.185	-0.531	-0.780	-0.162	0.070	-0.128	2.812	-1.451	2.368	0.430
H12	-3.736	-1.283	0.949	0.000	0.000	0.000	-0.125	0.082	-0.101	0.000
H13	-2.883	-1.931	-0.452	0.000	0.000	0.000	-0.115	0.053	-0.135	0.000
H14	-0.311	2.181	1.591	0.000	0.000	0.000	0.002	-0.003	0.005	0.000
H15	-0.560	2.473	-1.454	0.000	0.000	0.000	-0.003	-0.001	-0.001	0.000
H16	1.968	1.823	0.691	0.000	0.000	0.000	0.002	-0.004	0.000	0.000
H17	0.600	-0.724	-0.337	0.000	0.000	0.000	0.008	0.007	0.000	0.000
H18	1.971	-2.731	-0.889	0.000	0.000	0.000	0.004	-0.002	0.002	0.000
H19	2.571	-2.633	0.789	0.000	0.000	0.000	-0.002	-0.002	0.000	0.000
H20	3.704	-2.867	-0.555	0.000	0.000	0.000	0.007	-0.004	-0.002	0.000

Sum of the work: 0.430 eV. Energy above the relaxed shape: 0.527 eV